Proton affinities (calculated, isolated molecules, 298.15 K, from a machine-learned potential, ±0.02 eV):

**CC(=O)NCC([SiH3])CN**

ion formed	atom	proton affinity (eV)
CC(=O)NCC([SiH3])C[NH3+]	N	10.193

**CC(=O)OC(CN)Cc1ccc(C)cc1**

ion formed	atom	proton affinity (eV)
CC(=O)OC(C[NH3+])Cc1ccc(C)cc1	N	10.024
CC(=[OH+])OC(CN)Cc1ccc(C)cc1	O	9.022

**CC(=O)OCC(C)CN**

ion formed	atom	proton affinity (eV)
CC(=O)OCC(C)C[NH3+]	N	9.990